## Calculated vibrations (gas phase, harmonic)

### O=C(N[C@@H]1CCCOC1)N[C@]1(C(=O)Nc2nnsn2)CS1, C10H14N6O3S2

Vibrational wavenumbers, cm⁻¹: 16, 23, 26, 40, 57, 62, 84, 100, 114, 158, 167, 192, 232, 252, 262, 289, 300, 338, 353, 365, 375, 382, 453, 454, 457, 468, 484, 548, 561, 612, 631, 670, 698, 743, 759, 765, 782, 800, 819, 839, 841, 877, 877, 897, 929, 936, 943, 972, 989, 1003, 1028, 1052, 1072, 1089, 1147, 1149, 1159, 1178, 1188, 1208, 1216, 1237, 1261, 1286, 1310, 1318, 1328, 1341, 1353, 1384, 1384, 1388, 1408, 1425, 1473, 1486, 1491, 1495, 1500, 1511, 1514, 1566, 1613, 1739, 1786, 2960, 2978, 3003, 3046, 3082, 3094, 3099, 3115, 3120, 3131, 3237, 3381, 3613, 3630
Zero-point energy: 166.6 kcal/mol
Entropy at 298.15 K (vibrations below 60 cm^-1 counted as 60): 614.8 J/(mol K)
Rotational constants (GHz): 0.329, 0.147, 0.108

### O=C(N[C@@H]1CCCOC1)N[C@@]12CCCC[C@@H](CO)[C@@H]1C2, C15H26N2O3

Vibrational wavenumbers, cm⁻¹: 25, 29, 50, 61, 74, 80, 101, 125, 160, 182, 211, 228, 237, 239, 259, 291, 294, 326, 341, 380, 399, 418, 426, 443, 466, 487, 503, 519, 556, 575, 587, 644, 683, 704, 757, 771, 786, 820, 839, 846, 881, 884, 894, 900, 907, 922, 934, 955, 966, 1002, 1008, 1013, 1039, 1048, 1055, 1058, 1066, 1086, 1100, 1105, 1114, 1122, 1136, 1144, 1176, 1183, 1204, 1220, 1222, 1231, 1234, 1272, 1275, 1281, 1293, 1300, 1309, 1310, 1331, 1348, 1352, 1353, 1361, 1374, 1382, 1388, 1395, 1396, 1405, 1407, 1418, 1440, 1447, 1449, 1485, 1490, 1492, 1493, 1496, 1498, 1502, 1510, 1512, 1521, 1548, 1749, 2983, 3000, 3001, 3025, 3030, 3031, 3033, 3040, 3042, 3044, 3056, 3066, 3076, 3085, 3087, 3092, 3100, 3106, 3108, 3112, 3128, 3176, 3224, 3612, 3616, 3864
Zero-point energy: 257.4 kcal/mol
Entropy at 298.15 K (vibrations below 60 cm^-1 counted as 60): 597.8 J/(mol K)
Rotational constants (GHz): 0.627, 0.177, 0.162